**Geometry (calculated, isolated molecules, Å, at the energy minimum)**

37
C12H19N3O3
C -3.40 -0.62 -0.25
C 0.35 -0.01 -0.36
H 1.93 2.46 -0.30
H 4.68 0.95 -0.27
C -1.45 0.93 1.02
H 3.98 2.42 -2.09
H 1.28 -1.40 0.93
C -1.10 0.04 0.01
C -2.79 1.07 1.37
C 3.60 1.42 2.15
H 0.98 0.16 1.69
N 4.03 1.73 -0.22
O 2.64 0.01 0.45
H -0.84 -3.24 -0.35
H 3.10 1.02 -1.89
H 3.87 2.45 2.39
H -5.31 -1.06 -0.73
H -2.40 -1.73 -2.52
H 2.85 1.07 2.86
H -4.19 -1.75 -1.74
H -3.08 1.77 2.14
H 4.47 0.78 2.21
H -2.56 -3.46 -0.65
C 3.02 1.37 0.76
C -2.05 -0.74 -0.65
O 0.75 0.13 -1.50
O 1.95 2.23 0.65
H -0.72 -1.50 -2.14
N 3.37 1.90 -1.48
H -1.38 -3.91 -1.89
C 1.32 -0.32 0.77
C -1.61 -3.18 -1.12
C -1.68 -1.76 -1.70
H -0.70 1.55 1.49
H -4.79 0.38 1.03
C -3.75 0.29 0.75
N -4.38 -1.44 -0.81
SMILES: CCc1c(N)cccc1C(=O)CO[C@](C)(O)NN

22
C7H9F3O2S
H 1.77 -0.88 2.04
H 0.23 -0.30 2.80
F 0.45 -3.32 -2.18
O -1.01 -1.79 -1.81
F 1.17 -1.36 -1.69
C -0.49 1.50 0.86
S -2.54 -0.36 0.78
H -2.60 -0.58 -1.81
F 0.30 -1.73 -3.62
O -0.94 0.45 -1.17
H 2.73 1.45 2.22
C -1.53 -0.49 -2.02
C 0.90 0.92 1.08
H 1.18 2.02 2.98
H -1.33 -0.15 -3.03
C 0.21 -2.04 -2.32
H 1.47 0.75 0.18
H -0.42 2.41 0.27
C 1.66 1.33 2.30
H -0.95 1.72 1.82
C 1.09 -0.06 2.20
C -1.35 0.51 0.12
SMILES: FC(F)(F)OCOC(=S)CC1CC1

27
C13H11ClO2
C 2.57 -1.50 1.07
H -0.09 -0.33 -1.98
C -1.30 0.67 -0.50
H -1.00 3.11 -4.27
C -0.77 2.41 -3.50
C 2.16 0.46 2.43
C -0.49 1.62 -2.63
H 2.52 1.20 3.13
C 1.25 -1.47 0.64
Cl 4.67 -0.55 2.49
C 0.84 0.46 2.00
C 3.02 -0.53 1.96
C -1.04 -0.37 0.60
H -3.47 0.51 -0.46
O -2.55 -1.27 -0.95
C 0.37 -0.49 1.09
O -1.45 -2.77 0.28
H 0.76 0.93 -1.10
H -2.78 0.42 -2.10
C -1.66 -1.63 -0.00
H 0.17 1.23 2.36
H -1.40 1.68 -0.09
C -0.20 0.67 -1.56
H 0.90 -2.24 -0.03
H -1.69 -0.12 1.45
C -2.62 0.16 -1.05
H 3.25 -2.26 0.72
SMILES: C#CC[C@H]1COC(=O)[C@H]1c1ccc(Cl)cc1